**Bond strengths of Oc1cnn[nH]1, calculated (isolated molecules, 298.15 K, ±0.018 eV)**

bond	radicals formed	bond dissociation enthalpy (eV)
O-H	[O]c1cnn[nH]1 + [H] (hydrogen atom)	3.387
N-H	OC1=CN=N[N]1 + [H] (hydrogen atom)	4.054
C-O	[OH] (hydroxyl radical) + [c]1cnn[nH]1	5.018
C-H	Oc1[c]nn[nH]1 + [H] (hydrogen atom)	5.207